Heats of reaction (computed, isolated molecules, 298.15 K, machine-learned potential, ±3 kJ/mol)

reaction	heat of reaction (kJ/mol)	Gibbs energy of reaction (kJ/mol)
O=C(CCO)N=CCCO -> O=CCC(=O)N=CCCO + [H][H]	86.2	48.1
O=C(CCO)N=CCCO -> O=CCC=NC(=O)CCO + [H][H]	86.4	46.9
O=C(CCO)N=Cc1ccccc1 -> C=CC(=O)N=Cc1ccccc1 + O	45.4	-3.1
O=C(CCO)N=Cc1ccccc1 + ClCl -> O=C(CC(O)Cl)N=Cc1ccccc1 + Cl	-142.9	-138.2